Electron affinities of radicals, computed (gas phase, 298.15 K, ±0.5 kcal/mol)

| radical | anion | electron affinity (kcal/mol) |
| --- | --- | --- |
| O=S(=O)([CH]F)NCCl | O=S(=O)([CH-]F)NCCl | 53.3 |
| O=S(=O)(CF)[N]CCl | O=S(=O)(CF)[N-]CCl | 90.1 |
| C=Cc1cocc1C[O] | C=Cc1cocc1C[O-] | 51.9 |